Geometry, calculated (gas phase, Å, at the energy minimum):

37
C14H19N3S
C 1.1800 0.5020 3.6113
C 0.1031 -0.8684 0.1281
C -1.1175 0.9914 1.3639
C -1.9110 0.9174 0.0615
H -0.7732 2.0146 -1.4168
H 1.5775 1.0869 1.5895
H -0.7402 -1.5014 -0.1540
H -0.6009 -0.9675 2.1390
H -0.1272 -2.7651 -4.8873
H 0.9787 -1.5161 0.1821
S 0.0904 1.8286 4.1775
C 0.8418 -2.3925 -5.1662
C 1.1346 -0.9021 -3.2426
C -0.1446 -0.2084 1.4941
H -2.1802 1.4143 4.6666
H 3.4590 -0.5997 -4.7702
C -2.0913 1.1326 2.5323
C 0.7786 -0.3955 -2.2094
C 1.1940 0.2098 2.1171
H 1.0725 0.8843 -0.6155
C -1.0148 0.9791 -1.1747
H -1.3433 -0.0497 4.1970
N 2.7135 -2.0009 -6.1827
H -2.8814 0.3806 2.4302
N 1.5256 -2.7184 -6.2218
C -1.4951 0.9969 3.9298
C 2.6924 -1.2751 -5.1049
H -2.6384 1.7303 0.0273
H 0.9150 -0.3974 4.1714
H -2.4895 -0.0103 0.0558
H -2.5769 2.1069 2.4463
H 2.1779 0.8000 3.9329
N 1.5264 -1.4750 -4.4075
C 0.2998 0.1925 -0.9600
H 1.9194 -0.5951 1.9615
H -1.5443 0.5685 -2.0342
H -0.5105 1.9019 1.3325
SMILES: C(#Cn1cnnc1)[C@H]1CC[C@H]2CCSCC[C@@H]2C1